Calculated conformers of CC(C)(C)[C@@H]1CC[C@@H]2CCCC[C@@H]2CC1 (gas phase, atoms numbered as in the SMILES, hydrogens last, machine-learned potential, ±0.1 kcal/mol)

| conformer | shape | energy above the lowest (kcal/mol) |
| --- | --- | --- |
| 1 | C1-C2-C5-C6 -165°; C7 on C8 axial; C14 on C13 equatorial | 0.00 |
| 2 | C1-C2-C5-C6 -47°; C7 on C8 equatorial; C14 on C13 axial | 0.51 |
| 3 | C1-C2-C5-C6 -165° | 4.96 |
| 4 | C1-C2-C5-C6 -165° | 5.05 |
| 5 | C1-C2-C5-C6 53° | 6.91 |